## Tautomeric equilibria, computed (isolated molecules, 298.15 K, ±2 kJ/mol)

{"tautomer_a": "CC(O)=C1CCCC(S)N1", "tautomer_b": "CC(=O)C1CCCC(S)N1", "delta_h_a_to_b_kj_per_mol": -28, "delta_g_a_to_b_kj_per_mol": -28, "b_at_equilibrium": ">99"}
{"tautomer_a": "C=C(O)C1CCCC(S)N1", "tautomer_b": "CC(=O)C1CCCC(S)N1", "delta_h_a_to_b_kj_per_mol": -40, "delta_g_a_to_b_kj_per_mol": -42, "b_at_equilibrium": ">99"}
{"tautomer_a": "C=C(O)C1CCCCN1", "tautomer_b": "CC(=O)C1CCCCN1", "delta_h_a_to_b_kj_per_mol": -42, "delta_g_a_to_b_kj_per_mol": -45, "b_at_equilibrium": ">99"}
{"tautomer_a": "CC(O)=C1CCCCN1", "tautomer_b": "CC(=O)C1CCCCN1", "delta_h_a_to_b_kj_per_mol": -28, "delta_g_a_to_b_kj_per_mol": -28, "b_at_equilibrium": ">99"}
{"tautomer_a": "CC(O)=NC1CCCC(Br)N1", "tautomer_b": "CC(=O)NC1CCCC(Br)N1", "delta_h_a_to_b_kj_per_mol": -51, "delta_g_a_to_b_kj_per_mol": -52, "b_at_equilibrium": ">99"}
{"tautomer_a": "C=C(O)NC1CCCC(Br)N1", "tautomer_b": "CC(=O)NC1CCCC(Br)N1", "delta_h_a_to_b_kj_per_mol": -101, "delta_g_a_to_b_kj_per_mol": -104, "b_at_equilibrium": ">99"}
{"tautomer_a": "CC(O)=NC1CCCC(C#N)N1", "tautomer_b": "CC(=O)NC1CCCC(C#N)N1", "delta_h_a_to_b_kj_per_mol": -54, "delta_g_a_to_b_kj_per_mol": -56, "b_at_equilibrium": ">99"}
{"tautomer_a": "C=C(O)NC1CCCC(C#N)N1", "tautomer_b": "CC(=O)NC1CCCC(C#N)N1", "delta_h_a_to_b_kj_per_mol": -113, "delta_g_a_to_b_kj_per_mol": -114, "b_at_equilibrium": ">99"}
{"tautomer_a": "C=C(O)NC1CCCC(=C(O)O)N1", "tautomer_b": "CC(=O)NC1CCCC(C(=O)O)N1", "delta_h_a_to_b_kj_per_mol": -203, "delta_g_a_to_b_kj_per_mol": -204, "b_at_equilibrium": ">99"}
{"tautomer_a": "C=C(O)NC1CCCC(C(=O)O)N1", "tautomer_b": "CC(=O)NC1CCCC(C(=O)O)N1", "delta_h_a_to_b_kj_per_mol": -100, "delta_g_a_to_b_kj_per_mol": -104, "b_at_equilibrium": ">99"}
{"tautomer_a": "CC(O)=NC1CCCC(C(=O)O)N1", "tautomer_b": "CC(=O)NC1CCCC(C(=O)O)N1", "delta_h_a_to_b_kj_per_mol": -44, "delta_g_a_to_b_kj_per_mol": -48, "b_at_equilibrium": ">99"}
{"tautomer_a": "CC(=O)NC1CCCC(=C(O)O)N1", "tautomer_b": "CC(=O)NC1CCCC(C(=O)O)N1", "delta_h_a_to_b_kj_per_mol": -90, "delta_g_a_to_b_kj_per_mol": -89, "b_at_equilibrium": ">99"}
{"tautomer_a": "CC(O)=NC1CCCC(C(C)(C)C)N1", "tautomer_b": "CC(=O)NC1CCCC(C(C)(C)C)N1", "delta_h_a_to_b_kj_per_mol": -42, "delta_g_a_to_b_kj_per_mol": -47, "b_at_equilibrium": ">99"}
{"tautomer_a": "C=C(O)NC1CCCC(C(C)(C)C)N1", "tautomer_b": "CC(=O)NC1CCCC(C(C)(C)C)N1", "delta_h_a_to_b_kj_per_mol": -99, "delta_g_a_to_b_kj_per_mol": -106, "b_at_equilibrium": ">99"}